One bond to hydrogen stretched or pressed, calculated positions (Å) and forces (eV/Å, ±0.009). Atoms in the order of the SMILES, hydrogens last

molecule                                    bond    relaxed length (Å)  length (Å)  force on H, away from its neighbour (eV/Å)  energy above the relaxed shape (eV)
O=C(Cc1ccc([N+](=O)[O-])cc1)/N=C/[C@H]1CO1  C5–H20  1.082               1.407       -4.771                                      1.043

O=C(Cc1ccc([N+](=O)[O-])cc1)/N=C/[C@H]1CO1

Positions:
O1 -2.697 1.592 1.157
C2 -2.248 0.512 0.860
C3 -1.618 -0.441 1.856
C4 -0.132 -0.512 1.612
C5 0.699 0.494 2.106
C6 2.064 0.475 1.856
C7 2.580 -0.568 1.102
N8 4.025 -0.603 0.840
O9 4.704 0.307 1.290
O10 4.458 -1.541 0.188
C11 1.784 -1.580 0.592
C12 0.420 -1.542 0.852
N13 -2.288 0.001 -0.455
C14 -1.697 0.676 -1.356
C15 -1.738 0.258 -2.767
C16 -1.709 1.289 -3.812
O17 -0.543 0.539 -3.502
H18 -1.831 -0.063 2.852
H19 -2.067 -1.425 1.733
H20 0.145 1.540 2.866
H21 2.723 1.240 2.234
H22 2.231 -2.371 0.010
H23 -0.220 -2.320 0.459
H24 -1.133 1.586 -1.136
H25 -2.200 -0.699 -2.969
H26 -2.164 1.064 -4.767
H27 -1.675 2.332 -3.525

Forces:
O1 -0.010 -0.005 0.005
C2 0.017 -0.002 -0.015
C3 -0.017 -0.007 0.002
C4 -0.262 0.245 0.209
C5 -1.545 3.062 2.220
C6 -0.105 0.277 0.200
C7 -0.056 -0.072 -0.027
N8 0.030 0.047 0.024
O9 -0.017 -0.010 -0.006
O10 -0.011 -0.012 -0.009
C11 0.002 -0.011 -0.014
C12 0.112 0.022 -0.003
N13 -0.015 -0.013 0.022
C14 0.016 0.022 -0.030
C15 -0.010 0.013 0.009
C16 -0.020 -0.019 0.009
O17 0.020 0.000 -0.004
H18 0.025 0.000 -0.004
H19 -0.007 -0.012 -0.011
H20 1.852 -3.552 -2.591
H21 0.016 -0.003 -0.009
H22 -0.010 0.012 0.013
H23 -0.016 0.017 0.010
H24 0.002 -0.001 0.005
H25 0.002 0.001 -0.005
H26 0.002 0.004 0.004
H27 0.004 0.001 -0.002